Geometry, calculated (isolated molecules, Å, at the energy minimum):

22
C8H9N3O2
H 2.452 -0.229 -2.007
H -0.679 1.549 -1.139
C 1.189 1.505 -1.923
C 2.540 0.853 -1.942
H 3.073 1.250 -2.799
C -0.960 -0.201 0.651
H 2.454 -1.554 1.659
H -3.282 -1.376 0.786
C 0.251 0.168 0.006
C -0.870 -1.067 1.734
C -2.280 0.330 0.209
N -3.371 -0.401 0.569
H -4.246 -0.088 0.185
N 1.429 -0.333 0.376
N 0.212 1.077 -1.027
H -1.763 -1.326 2.287
H 0.452 -2.240 2.972
O -2.402 1.376 -0.413
C 1.471 -1.183 1.402
O 0.893 2.396 -2.691
C 0.359 -1.573 2.130
H 3.078 1.066 -1.023

Structure: CC(=O)Nc1ncccc1C(N)=O

23
C8H11N3O
H 0.088 0.569 3.112
N -0.900 0.952 -0.156
H -0.320 -1.785 2.578
H -1.941 1.996 -3.162
H -0.200 1.943 -2.782
H -1.488 0.239 3.365
H -1.229 1.131 0.788
O -2.377 2.510 -0.776
C 0.377 -0.827 0.820
H 2.718 -0.519 -2.171
H -1.106 0.451 -2.816
H 1.670 -2.357 1.551
H 3.247 -2.172 -0.391
C 2.077 -0.624 -1.306
N 1.020 0.196 -1.268
C 1.494 -1.639 0.761
H -1.598 -1.204 1.514
C 0.193 0.099 -0.234
C -1.526 1.716 -1.126
C -0.622 -0.953 1.936
C 2.370 -1.546 -0.319
C -1.173 1.508 -2.571
N -0.776 0.317 2.652

Structure: CC(=O)Nc1ncccc1CN

22
C8H10N2O2
C 2.697 -0.165 2.144
H -2.587 1.105 0.823
H -3.013 -0.036 -1.348
C -1.108 0.240 -0.425
C 1.389 -0.332 1.416
O -2.185 -0.735 1.520
N 1.242 0.460 0.307
H 3.268 0.695 1.805
H 2.090 0.860 -0.061
N 0.787 0.176 -1.918
H 2.492 -0.073 3.207
H 0.414 -0.068 -3.920
C -1.945 0.015 -1.514
C 0.262 0.268 -0.697
O 0.542 -1.117 1.800
H 3.285 -1.069 1.995
C -0.045 -0.006 -2.942
H -2.054 -0.288 -3.646
C -1.420 -0.120 -2.789
C -1.716 0.461 0.937
H -1.006 0.973 1.589
H -1.390 -1.244 1.719

Structure: CC(=O)Nc1ncccc1CO

31
C14H14N2O
C 1.924 -1.189 2.112
H 1.984 -0.702 3.076
C 2.819 -2.632 0.451
H -0.846 4.101 -1.962
H 0.228 0.631 2.596
C 0.863 -0.878 1.267
C -1.800 2.690 -0.653
H 1.441 3.394 -1.328
C 0.843 -1.554 0.036
H 3.580 -3.303 0.075
O -2.009 -1.610 0.372
C 0.765 1.899 0.051
N 1.803 -2.381 -0.376
H -2.421 -0.128 -2.131
H 3.741 -2.325 2.365
C -1.613 1.673 0.280
C 0.582 2.913 -0.881
H -1.094 -0.288 1.883
C -0.330 1.266 0.641
H -2.802 2.994 -0.922
C -1.512 -1.424 -0.721
H -2.467 1.180 0.724
H 0.164 -1.502 -1.871
C -0.133 0.177 1.670
C -0.703 3.311 -1.238
H -1.874 -1.647 -2.846
H 1.768 1.589 0.320
C 2.911 -2.083 1.719
C -2.333 -1.202 -1.965
N -0.158 -1.347 -0.930
H -3.322 -1.621 -1.812

Structure: CC(=O)Nc1ncccc1Cc1ccccc1

20
C8H9NO2
C 0.701 0.539 -1.709
H -2.248 1.741 1.181
H 0.652 -0.477 -3.583
C 0.050 -0.573 0.250
C 0.805 -1.679 2.206
C -1.573 1.349 0.427
O -0.001 -0.483 -1.138
H 1.211 1.218 -3.650
C 0.011 -0.802 2.927
H -0.942 2.160 0.061
C -0.730 0.275 1.038
H -2.148 0.965 -0.415
C 0.511 0.528 -3.194
H 1.390 -2.434 2.710
O 1.354 1.321 -1.080
H 1.417 -2.211 0.196
H -0.032 -0.862 4.007
H -0.508 0.834 -3.422
C 0.824 -1.561 0.822
N -0.742 0.150 2.368

Structure: CC(=O)Oc1cccnc1C